Distorted molecules, calculated positions (Å) and forces (eV/Å, ±0.009). Atoms in the order of the SMILES, hydrogens last

C=C(/C=C/[Si](C)(C)C)NC(C)=O:

Energy above the relaxed shape: 0.154 eV

{"atoms": ["C", "C", "C", "C", "Si", "C", "C", "C", "N", "C", "C", "O", "H", "H", "H", "H", "H", "H", "H", "H", "H", "H", "H", "H", "H", "H", "H", "H", "H"],
 "positions": [[-0.192, 2.792, -1.698], [0.288, 1.841, -0.878], [-0.518, 0.648, -0.598], [-0.183, -0.428, 0.135], [-1.314, -1.886, 0.407], [-2.924, -1.597, -0.49], [-1.621, -2.079, 2.24], [-0.479, -3.426, -0.243], [1.536, 1.889, -0.244], [2.515, 2.838, -0.385], [3.758, 2.579, 0.435], [2.419, 3.806, -1.111], [-1.172, 2.637, -2.125], [0.364, 3.679, -1.939], [-1.417, 0.681, -1.029], [0.804, -0.473, 0.594], [-2.768, -1.468, -1.562], [-3.589, -2.45, -0.353], [-3.437, -0.711, -0.113], [-2.122, -1.201, 2.648], [-0.684, -2.211, 2.783], [-2.246, -2.95, 2.443], [0.473, -3.601, 0.259], [-0.283, -3.344, -1.313], [-1.105, -4.306, -0.082], [1.731, 1.14, 0.392], [4.006, 3.486, 0.977], [4.58, 2.363, -0.246], [3.653, 1.754, 1.137]],
 "forces": [[-0.01, -0.035, 0.018], [0.098, -0.013, 0.057], [3.326, -0.067, 1.556], [0.058, -0.023, 0.043], [0.02, -0.008, 0.002], [0.004, 0.023, 0.012], [0.0, -0.019, 0.0], [-0.02, -0.001, -0.005], [-0.011, 0.053, -0.048], [-0.003, -0.022, 0.019], [0.023, -0.027, -0.026], [-0.003, 0.003, 0.0], [-0.008, 0.004, -0.009], [0.004, 0.009, -0.005], [-3.476, 0.108, -1.653], [0.003, -0.013, 0.012], [0.0, -0.002, -0.012], [-0.002, 0.004, 0.001], [0.001, -0.011, -0.006], [-0.008, 0.009, 0.006], [0.002, 0.0, 0.0], [0.006, 0.012, -0.006], [0.009, 0.002, 0.003], [0.001, -0.002, 0.002], [0.005, 0.007, 0.0], [0.006, -0.025, 0.018], [0.003, 0.021, 0.017], [-0.019, 0.004, 0.008], [-0.005, 0.01, -0.005]]}

CC#C[C@H]1C[C@@H]1/C=C\C(C)=O:

Energy above the relaxed shape: 0.401 eV

{"atoms": ["C", "C", "C", "C", "C", "C", "C", "C", "C", "C", "O", "H", "H", "H", "H", "H", "H", "H", "H", "H", "H", "H", "H"],
 "positions": [[2.285, 2.747, 3.066], [2.039, 1.618, 2.181], [1.862, 0.627, 1.492], [1.616, -0.511, 0.624], [0.94, -1.734, 1.135], [0.218, -0.812, 0.216], [0.004, -1.268, -1.146], [-0.981, -1.048, -1.99], [-2.223, -0.219, -1.644], [-3.23, -0.111, -2.805], [-2.422, 0.3, -0.616], [3.113, 3.326, 2.775], [1.395, 3.437, 3.031], [2.391, 2.461, 4.086], [2.366, -0.641, -0.129], [1.245, -2.666, 0.775], [0.666, -1.683, 2.19], [-0.584, -0.173, 0.637], [0.782, -1.899, -1.547], [-1.05, -1.468, -2.992], [-4.074, 0.536, -2.42], [-2.775, 0.322, -3.675], [-3.603, -1.096, -3.073]],
 "forces": [[-2.327, 0.618, -0.405], [0.054, -1.193, -0.544], [0.023, 0.652, 0.437], [0.893, 0.93, 0.386], [-0.351, 0.904, 1.602], [-2.006, 0.856, 0.125], [1.185, -0.707, -0.19], [-2.612, 1.126, -0.339], [0.951, -1.985, -4.066], [-0.907, 0.58, 1.557], [-0.517, 1.566, 3.298], [1.147, 0.558, -0.427], [0.8, -0.612, 0.029], [0.193, -0.408, 0.746], [0.249, -0.143, -0.309], [0.415, -1.171, -0.477], [-0.005, -0.195, -0.439], [0.793, -0.569, -0.279], [0.42, -0.187, 0.085], [0.505, -0.073, 0.298], [0.885, -0.761, -0.68], [0.248, 0.278, -0.417], [-0.04, -0.062, 0.011]]}